Computed bond lengths and angles (isolated molecules, atoms numbered as in the SMILES, hydrogens last):

CO[C@@]12CCCN[C@@]1(C(C)=O)NCc1snnc12:

bond: length (Å)
- C1-O2: 1.417
- O2-C3: 1.441
- C3-C4: 1.523
- C4-C5: 1.526
- C5-C6: 1.527
- C6-N7: 1.467
- N7-C8: 1.453
- C8-C9: 1.548
- C9-C10: 1.503
- C9=O11: 1.210
- C8-N12: 1.464
- N12-C13: 1.463
- C13-C14: 1.504
- C14:S15: 1.687
- S15:N16: 1.694
- N16:N17: 1.286
- N17:C18: 1.364
- C8-C3: 1.557
- C18:C14: 1.370
- C18-C3: 1.498

angle: value (degrees)
- C1-O2-C3: 115.3
- O2-C3-C4: 110.9
- O2-C3-C8: 101.8
- O2-C3-C18: 108.8
- C4-C3-C8: 111.3
- C4-C3-C18: 114.9
- C8-C3-C18: 108.2
- C3-C4-C5: 109.3
- C4-C5-C6: 110.8
- C5-C6-N7: 114.7
- C6-N7-C8: 111.6
- N7-C8-C9: 106.8
- N7-C8-N12: 108.8
- N7-C8-C3: 111.1

CO[C@@]12CCCN[C@@]13NC[C@@H](N)[C@H]3OCS2:

bond: length (Å)
- C1-O2: 1.414
- O2-C3: 1.404
- C3-C4: 1.531
- C4-C5: 1.523
- C5-C6: 1.519
- C6-N7: 1.464
- N7-C8: 1.458
- C8-N9: 1.473
- N9-C10: 1.464
- C10-C11: 1.526
- C11-N12: 1.448
- C11-C13: 1.544
- C13-O14: 1.413
- O14-C15: 1.390
- C15-S16: 1.844
- C8-C3: 1.555
- S16-C3: 1.842
- C13-C8: 1.559

angle: value (degrees)
- C1-O2-C3: 116.5
- O2-C3-C4: 111.4
- O2-C3-C8: 107.1
- O2-C3-S16: 111.9
- C4-C3-C8: 110.8
- C4-C3-S16: 107.3
- C8-C3-S16: 108.4
- C3-C4-C5: 113.5
- C4-C5-C6: 109.7
- C5-C6-N7: 112.5
- C6-N7-C8: 114.0
- N7-C8-N9: 108.3
- N7-C8-C3: 112.5
- N7-C8-C13: 108.1

CO[C@@]12CCCN[C@@]13NC[C@H](N)[C@@H]3OCS2:

bond: length (Å)
- C1-O2: 1.418
- O2-C3: 1.411
- C3-C4: 1.527
- C4-C5: 1.527
- C5-C6: 1.523
- C6-N7: 1.463
- N7-C8: 1.456
- C8-N9: 1.457
- N9-C10: 1.482
- C10-C11: 1.551
- C11-N12: 1.453
- C11-C13: 1.534
- C13-O14: 1.414
- O14-C15: 1.405
- C15-S16: 1.821
- C8-C3: 1.541
- S16-C3: 1.850
- C13-C8: 1.529

angle: value (degrees)
- C1-O2-C3: 116.1
- O2-C3-C4: 112.7
- O2-C3-C8: 106.1
- O2-C3-S16: 111.8
- C4-C3-C8: 111.3
- C4-C3-S16: 107.9
- C8-C3-S16: 106.9
- C3-C4-C5: 112.5
- C4-C5-C6: 110.7
- C5-C6-N7: 112.9
- C6-N7-C8: 112.5
- N7-C8-N9: 107.8
- N7-C8-C3: 112.3
- N7-C8-C13: 109.6

CO[C@@]12CCCS[C@@]1(Cl)OCN2:

bond: length (Å)
- C1-O2: 1.418
- O2-C3: 1.410
- C3-C4: 1.512
- C4-C5: 1.534
- C5-C6: 1.528
- C6-S7: 1.819
- S7-C8: 1.779
- C8-Cl9: 1.878
- C8-O10: 1.359
- O10-C11: 1.463
- C11-N12: 1.452
- C8-C3: 1.549
- N12-C3: 1.453

angle: value (degrees)
- C1-O2-C3: 114.6
- O2-C3-C4: 111.7
- O2-C3-C8: 103.7
- O2-C3-N12: 108.1
- C4-C3-C8: 113.4
- C4-C3-N12: 118.1
- C8-C3-N12: 100.4
- C3-C4-C5: 108.7
- C4-C5-C6: 114.1
- C5-C6-S7: 115.1
- C6-S7-C8: 94.7
- S7-C8-Cl9: 109.2
- S7-C8-O10: 114.2
- S7-C8-C3: 114.1